## Computed geometry (gas phase, Å, at the energy minimum)

31
C11H18O2
H 2.320 0.124 -3.197
O -0.294 -4.050 0.957
H -0.113 3.225 -0.765
C 0.230 -1.464 3.182
H 1.536 0.077 2.675
H -2.221 2.613 0.427
C 0.289 -3.094 0.514
H -1.048 0.827 0.983
H -2.592 3.662 -0.932
H 1.858 -4.068 0.267
H -0.915 0.375 -1.453
H -0.493 -2.212 2.891
C 0.816 -0.647 2.307
C 1.348 0.159 -2.727
H -2.876 1.929 -1.058
H -0.798 2.697 -2.287
C -0.301 -1.727 0.307
H 0.477 -1.407 4.233
C 0.562 -0.580 0.827
H 1.897 1.602 -1.318
H -1.288 -1.722 0.768
C 1.101 0.966 -1.697
C -0.073 0.777 0.495
H 0.579 -0.489 -3.129
H 0.541 1.564 0.948
H -0.434 -1.611 -0.770
C -0.793 2.495 -1.215
C -2.198 2.684 -0.659
C -0.219 1.088 -0.998
H 1.529 -0.635 0.320
O 1.574 -3.159 0.106
SMILES: C=C[C@@H](CC(=O)O)C[C@H](C=C)CC

11
C5H4S2
C 1.041 -1.666 0.776
H 0.987 -2.480 0.056
H -0.912 2.792 0.319
S 1.842 -1.872 2.177
H -1.438 1.342 -1.804
S 0.311 0.949 1.328
C -0.316 -0.293 -0.831
H -0.397 -1.071 -1.576
C -0.608 1.773 0.148
C 0.362 -0.473 0.358
C -0.873 0.998 -0.953
SMILES: S=Cc1cccs1

24
C7H14O3
C -0.354 -0.002 -0.784
H 1.338 -2.189 -0.156
H 1.411 -0.436 -1.893
H -0.472 -0.142 -3.499
C 0.723 -2.277 -1.051
O 0.848 1.087 2.975
H 0.295 -1.718 -3.705
H 1.967 0.969 1.167
O 1.538 0.899 0.307
H 1.247 -2.932 -1.746
H -0.527 0.954 -1.282
C 0.454 -0.922 -1.696
O -0.581 1.182 1.247
C 0.314 0.293 0.533
C -0.283 -1.101 -3.017
H -1.227 3.331 2.626
C -0.184 1.490 2.489
H -1.245 -1.592 -2.856
H -0.214 -2.764 -0.775
H 0.425 -0.593 1.160
H -1.330 -0.447 -0.578
H -2.150 1.939 3.172
C -1.161 2.393 3.174
H -0.831 2.579 4.190
SMILES: CC(=O)O[C@H](O)CC(C)C

25
C10H12N2S
H -2.882 0.914 0.108
C -0.755 0.998 0.454
N -0.842 -2.557 -1.557
S -2.919 -3.930 -2.622
H -0.180 -3.251 -1.852
C 1.750 1.047 0.834
C 0.505 0.387 0.287
C -2.195 -2.589 -1.767
H 2.047 2.323 -0.900
C 0.599 -0.828 -0.382
H 2.929 2.841 0.543
C 1.694 1.178 2.355
C 1.995 2.409 0.185
H 1.559 -1.309 -0.518
C -0.579 -1.390 -0.864
N -2.831 -1.561 -1.278
H -4.149 -3.422 -2.503
H 2.625 1.597 2.737
H 1.530 0.210 2.826
H 0.881 1.840 2.655
H 2.594 0.399 0.583
C -1.924 0.433 -0.028
H 1.190 3.103 0.428
H -0.810 1.943 0.977
C -1.832 -0.785 -0.700
SMILES: CC(C)c1ccc2nc(S)[nH]c2c1